# Conformers, computed (isolated molecules, atoms numbered as in the SMILES, hydrogens last, from a machine-learned potential, ±0.1 kcal/mol)

## CP(C)[C@@]1([C@H](O)c2nnon2)[C@@H]2CC[C@@H](C#N)C[C@@H]2N1C(F)F

conformer: shape | ΔE (kcal/mol)
- 1: C1-P2-C4-C5 -71°; P2-C4-C5-O6 -172°; C4-C5-O6-H31 41°; C4-C5-C7-N8 57°; C19-N20-C21-F22 178°; hydrogen bond O6-H···N20 2.15 Å | 0.00
- 2: C1-P2-C4-C5 -66°; P2-C4-C5-O6 -169°; C4-C5-O6-H31 30°; C4-C5-C7-N8 54°; C19-N20-C21-F22 43°; hydrogen bond O6-H···N20 2.08 Å | 0.23
- 3: C1-P2-C4-C5 33°; P2-C4-C5-O6 -176°; C4-C5-O6-H31 43°; C4-C5-C7-N8 60°; C19-N20-C21-F22 179°; hydrogen bond O6-H···N20 2.18 Å | 1.39
- 4: C1-P2-C4-C5 169°; P2-C4-C5-O6 176°; C4-C5-O6-H31 42°; C4-C5-C7-N8 57°; C19-N20-C21-F22 66°; hydrogen bond O6-H···N20 2.21 Å | 1.57
- 5: C1-P2-C4-C5 -75°; P2-C4-C5-O6 -165°; C4-C5-O6-H31 36°; C4-C5-C7-N8 -129°; C19-N20-C21-F22 -78°; hydrogen bond O6-H···N20 2.10 Å | 1.78

## CP(C)[C@@]1(C)C[C@@H](C(=O)Oc2cncnc2)CC[C@H]1S(C)(=O)=O

- 1: C1-P2-C4-C5 -47°; C6-C7-C8-O9 109°; C7-C8-O10-C11 177°; C8-O10-C11-C12 -89°; C18-C19-S20-C21 -151°; P2 on C4 equatorial; C5 on C4 axial; C8 on C7 equatorial; S20 on C19 axial | 0.00
- 2: C1-P2-C4-C5 -152°; C6-C7-C8-O9 110°; C7-C8-O10-C11 177°; C8-O10-C11-C12 -61°; C18-C19-S20-C21 -51°; P2 on C4 equatorial; C5 on C4 axial; C8 on C7 equatorial; S20 on C19 axial | 0.65
- 3: C1-P2-C4-C5 40°; C6-C7-C8-O9 -85°; C7-C8-O10-C11 -175°; C8-O10-C11-C12 -123°; C18-C19-S20-C21 -150°; P2 on C4 equatorial; C5 on C4 axial; C8 on C7 equatorial; S20 on C19 axial | 1.14
- 4: C1-P2-C4-C5 -48°; C6-C7-C8-O9 10°; C7-C8-O10-C11 -178°; C8-O10-C11-C12 128°; C18-C19-S20-C21 -44°; P2 on C4 equatorial; C5 on C4 axial; C8 on C7 equatorial; S20 on C19 axial | 1.96
- 5: C1-P2-C4-C5 -172°; C6-C7-C8-O9 18°; C7-C8-O10-C11 -176°; C8-O10-C11-C12 -120°; C18-C19-S20-C21 178° | 2.39